## Computed geometry (isolated molecules, Å, at the energy minimum)

### CN[C@@H]1CCCCS1, C6H13NS

Rotational constants (GHz): 2.998, 1.272, 0.966

21
C6H13NS
C 1.1040 -1.1044 -2.7012
N 0.1016 -1.3172 -1.6662
C 0.2633 -0.5084 -0.4891
C -0.7412 -0.9184 0.5731
C -0.5814 -0.1658 1.8898
C -0.7679 1.3401 1.7497
C 0.2483 1.9458 0.7966
S 0.0961 1.2875 -0.8817
H 1.1468 -0.0775 -3.0759
H 2.0838 -1.3579 -2.2982
H 0.8991 -1.7743 -3.5332
H -0.8285 -1.1801 -2.0418
H 1.2803 -0.6568 -0.1151
H -0.6200 -1.9906 0.7382
H -1.7470 -0.7586 0.1744
H 0.4158 -0.3635 2.2953
H -1.2951 -0.5594 2.6146
H -0.6652 1.8143 2.7286
H -1.7735 1.5563 1.3834
H 1.2637 1.7658 1.1558
H 0.1172 3.0229 0.7029

### CN[C@@H]1CCCN1, C5H12N2

Rotational constants (GHz): 5.842, 1.807, 1.489

19
C5H12N2
C 2.4018 -0.8647 -0.7678
N 1.1603 -1.2664 -0.1240
C 0.3497 -0.1554 0.2988
C -0.9342 -0.6088 1.0039
C -2.0107 0.4157 0.5984
C -1.2339 1.4715 -0.1889
N -0.1617 0.6862 -0.7930
H 2.2626 -0.2692 -1.6776
H 2.9788 -1.7495 -1.0276
H 2.9908 -0.2786 -0.0620
H 0.6109 -1.8265 -0.7651
H 0.9653 0.4378 0.9904
H -0.7830 -0.6629 2.0793
H -1.1911 -1.6101 0.6611
H -2.5292 0.8446 1.4528
H -2.7540 -0.0490 -0.0456
H -1.8336 1.9639 -0.9523
H -0.8511 2.2415 0.4950
H 0.5622 1.2799 -1.1758

### CN[C@@H]1CCCN[C@@H]([C@@H](O)[C@H]2C[C@H]3[C@@H]2CC[C@@H]2CCCC[C@@H]23)O1, C19H34N2O2

Rotational constants (GHz): 0.479, 0.137, 0.134

57
C19H34N2O2
C 0.2332 4.4580 -1.6812
N 0.1874 4.6103 -0.2342
C -0.7464 3.7174 0.4091
C -1.0492 4.2272 1.8172
C -1.4691 3.1441 2.8078
C -0.2855 2.3668 3.3890
N 0.4357 1.4961 2.4681
C 0.8509 2.1347 1.2442
C 1.8522 1.2508 0.5029
O 2.8957 0.9045 1.3967
C 1.2421 0.0325 -0.1743
C 2.2509 -0.8791 -0.9084
C 1.5942 -2.1276 -0.2737
C 0.7960 -1.1890 0.6776
C -0.6864 -1.4961 0.7920
C -1.3832 -1.6479 -0.5691
C -0.4878 -2.1646 -1.7166
C -1.2935 -2.9987 -2.7168
C -1.6736 -4.3708 -2.1660
C -0.4433 -5.1281 -1.6785
C 0.3256 -4.3074 -0.6481
C 0.7339 -2.9522 -1.2269
O -0.2383 2.3952 0.3675
H -0.7382 4.6196 -2.1639
H 0.5649 3.4497 -1.9190
H 0.9523 5.1597 -2.0971
H -0.0177 5.5666 0.0207
H -1.6833 3.6260 -0.1564
H -0.1648 4.7426 2.2026
H -1.8370 4.9781 1.7296
H -1.9923 3.6178 3.6412
H -2.1748 2.4541 2.3388
H -0.6280 1.7490 4.2195
H 0.4321 3.0819 3.8006
H -0.1391 0.6966 2.2324
H 1.3513 3.0707 1.5017
H 2.3016 1.8674 -0.2803
H 2.4635 0.7973 2.2536
H 0.4425 0.3730 -0.8322
H 2.2435 -0.8347 -1.9983
H 3.2651 -0.7198 -0.5469
H 2.2976 -2.7880 0.2364
H 1.2605 -1.1631 1.6643
H -0.7956 -2.4172 1.3688
H -1.2082 -0.7235 1.3642
H -1.7918 -0.6828 -0.8747
H -2.2427 -2.3086 -0.4438
H -0.1063 -1.2920 -2.2538
H -2.1900 -2.4493 -3.0153
H -0.6929 -3.1393 -3.6207
H -2.1946 -4.9447 -2.9340
H -2.3745 -4.2591 -1.3341
H -0.7331 -6.0932 -1.2596
H 0.2133 -5.3342 -2.5295
H -0.2967 -4.1687 0.2402
H 1.2200 -4.8439 -0.3231
H 1.3517 -3.1640 -2.1102